# Isomers, computed (isolated molecules, 298.15 K)

## C12H20FN5O (±0.3 kcal/mol)

isomer	ΔH relative to the lowest isomer listed (kcal/mol)
CN[C@H]1[C@H](C)[C@@](/C=C(\F)c2ncon2)(N(C)C)N1C	0.0
CN[C@H]1[C@H](C)[C@@](/C=C(/F)c2ncon2)(N(C)C)N1C	1.3
CN[C@H]1[C@@H](C)[C@](/C=C(\F)c2ncon2)(N(C)C)N1C	1.9
CN[C@H]1[C@@H](C)[C@](/C=C(/F)c2ncon2)(N(C)C)N1C	3.4

## C12H10ClNO2 (±0.7 kcal/mol)

isomer	ΔH relative to the lowest isomer listed (kcal/mol)
O=C(O)Cc1ccc(-c2ccc(Cl)cc2)[nH]1	0.0
COC(=O)c1ccc(-c2ccc(Cl)cc2)[nH]1	7.5
CC(=O)Oc1ccc(-c2ccc(Cl)cc2)[nH]1	12.2
N#Cc1ccc([C@H]2C(=O)OC[C@@H]2CCl)cc1	13.5
N#Cc1ccc([C@H]2COC(=O)[C@H]2CCl)cc1	13.5
N#Cc1ccc(CC(=O)C(=O)CCCl)cc1	26.8
N#CCCC(=O)C(=O)Cc1ccc(Cl)cc1	27.7
C=C[C@H](OC(=O)CCl)c1ccc(C#N)cc1	33.4
C=C[C@H](C#N)OC(=O)Cc1ccc(Cl)cc1	35.8
C#CC/C=N\OC(=O)Cc1ccc(Cl)cc1	91.5
O=[N+]([O-])[C@@H]1C=C[C@H](c2ccc(Cl)cc2)C=C1	94.8
O=[N+]([O-])/C=C/C=C/C=C/c1ccc(Cl)cc1	104.9

## C10H9N3O2 (±0.2 kcal/mol)

isomer	ΔH relative to the lowest isomer listed (kcal/mol)
ONc1ncoc1/N=C/c1ccccc1	0.0
ONc1ncoc1/N=C\c1ccccc1	7.4

## C8H12BrN3 (±0.5 kcal/mol)

isomer	ΔH relative to the lowest isomer listed (kcal/mol)
CC(C)(C)[C@H](Br)c1cnncn1	0.0
CCc1ccnc(N(C)N)c1Br	1.2

## C14H14N4O (±0.8 kcal/mol)

isomer	ΔH relative to the lowest isomer listed (kcal/mol)
O=C(Nc1cncnc1)c1cccc2c1NCCC2	0.0
O=C(Nc1ccnc2c1CCCC2)c1ccnnc1	23.1
CCOc1ccccc1NCc1cc(C#N)ncn1	31.8
Cc1ccc(NCc2nccnc2/C=C/C=O)cn1	38.6
O/N=C(/C=C/c1ccncn1)CCc1ccncc1	58.2
O[C@H](C#C[C@@H]1CCc2ccccc2C1)c1nnn[nH]1	76.2
C(=N\c1cnccn1)/[C@]12CCCC[C@H]1c1nocc12	99.2

## C11H23N (±0.2 kcal/mol)

isomer	ΔH relative to the lowest isomer listed (kcal/mol)
CC[C@H]1CC[C@@H](C(C)C)[C@@H]1NC	0.0
CC[C@H]1CC[C@H](C(C)C)[C@H]1NC	0.6
CC[C@H]1CC[C@H](C(C)C)[C@@H]1NC	0.6
CC[C@H]1CC[C@@H](C(C)C)[C@H]1NC	1.3